Computed geometry and vibrations (gas phase, Å, at the energy minimum):

CS(=O)(=O)[C@@H]1C[C@@H](S)C[C@@H]2C[C@H](O)[C@H](S[C@@H]3CCCN3)C[C@@H]21, C15H27NO3S3:

49
C15H27NO3S3
C -1.7126 1.5675 4.5789
S -0.5591 1.2039 3.2886
O -0.0989 -0.1439 3.4833
O 0.3921 2.2793 3.2431
C -1.5491 1.2827 1.7986
C -2.4497 0.0627 1.6661
C -3.3555 0.2034 0.4432
S -4.6957 1.4197 0.6965
C -2.5254 0.4477 -0.8133
C -1.5660 1.6328 -0.6795
C -0.7229 1.8503 -1.9429
C 0.4256 0.8599 -2.1191
O -0.1263 -0.4008 -2.4265
C 1.2716 0.8529 -0.8454
S 2.8521 -0.0423 -0.9840
C 2.4531 -1.7720 -0.6166
C 3.7746 -2.5501 -0.5687
C 4.0243 -2.9562 -2.0314
C 2.6635 -2.7530 -2.7354
N 1.6801 -2.3965 -1.6943
C 0.4408 0.4710 0.3722
C -0.6636 1.5180 0.5644
H -1.1338 1.5200 5.4985
H -2.5001 0.8201 4.5931
H -2.1124 2.5669 4.4341
H -2.1649 2.1757 1.9479
H -1.8292 -0.8280 1.5527
H -3.0565 -0.0736 2.5610
H -3.9173 -0.7237 0.3212
H -3.9820 2.5342 0.5083
H -1.9508 -0.4530 -1.0269
H -3.1831 0.6108 -1.6677
H -2.1713 2.5377 -0.5521
H -1.3624 1.7967 -2.8257
H -0.2959 2.8564 -1.9120
H 1.0596 1.2052 -2.9443
H 0.5315 -1.1080 -2.2600
H 1.6330 1.8767 -0.7012
H 1.8973 -1.8189 0.3173
H 4.5890 -1.9707 -0.1395
H 3.6258 -3.4316 0.0557
H 4.7844 -2.3264 -2.4884
H 4.3649 -3.9872 -2.1004
H 2.7227 -1.9292 -3.4437
H 2.3176 -3.6332 -3.2713
H 1.2570 -3.2415 -1.3261
H 1.0796 0.4281 1.2534
H 0.0091 -0.5206 0.2278
H -0.1647 2.4802 0.7104

Harmonic vibrations (cm^-1): 19, 24, 38, 49, 56, 81, 99, 119, 127, 153, 162, 175, 187, 191, 195, 221, 226, 250, 273, 296, 307, 326, 345, 369, 388, 400, 416, 428, 446, 474, 521, 535, 597, 608, 620, 637, 663, 679, 691, 745, 758, 778, 787, 794, 818, 848, 855, 863, 878, 904, 913, 916, 919, 952, 952, 957, 968, 974, 989, 996, 999, 1020, 1044, 1048, 1058, 1072, 1094, 1104, 1116, 1128, 1153, 1166, 1182, 1184, 1193, 1196, 1230, 1234, 1238, 1248, 1259, 1272, 1275, 1292, 1307, 1313, 1314, 1320, 1328, 1336, 1338, 1342, 1346, 1353, 1359, 1364, 1370, 1375, 1386, 1388, 1401, 1410, 1420, 1442, 1461, 1462, 1478, 1481, 1487, 1488, 1494, 1502, 1504, 1521, 2712, 2989, 2996, 3022, 3030, 3033, 3039, 3051, 3056, 3057, 3060, 3064, 3069, 3072, 3080, 3081, 3102, 3102, 3110, 3111, 3115, 3123, 3136, 3168, 3180, 3405, 3494
Zero-point energy: 11.426 eV
Entropy at 298.15 K (vibrations below 60 cm^-1 counted as 60): 655.0 J/(mol K)
Rotational constants (GHz): 0.346, 0.144, 0.119

NC(=O)O/N=C\c1cccc2ncnnc12, C9H7N5O2:

23
C9H7N5O2
N 2.6907 3.7636 0.8113
C 2.7041 2.5629 1.4149
O 3.4439 2.1984 2.2869
O 1.7612 1.6565 0.9626
N 0.9249 2.1581 -0.0420
C 0.0709 1.2955 -0.4561
C -0.1796 -0.0989 -0.0772
C 0.4793 -0.8068 0.9070
C 0.1520 -2.1567 1.1862
C -0.8246 -2.8176 0.4954
C -1.5246 -2.1290 -0.5224
N -2.4932 -2.7595 -1.2253
C -3.0768 -2.0289 -2.1434
N -2.8131 -0.7301 -2.4502
N -1.8829 -0.1153 -1.7814
C -1.2115 -0.7829 -0.8072
H 1.9969 3.9760 0.1208
H 3.3349 4.4501 1.1493
H -0.5675 1.6933 -1.2321
H 1.2580 -0.3346 1.4788
H 0.6986 -2.6654 1.9671
H -1.0840 -3.8471 0.6944
H -3.8575 -2.4818 -2.7373

Harmonic vibrations (cm^-1): 16, 39, 95, 102, 119, 174, 182, 188, 230, 263, 386, 436, 464, 478, 483, 525, 549, 558, 587, 606, 610, 692, 694, 770, 791, 798, 831, 860, 918, 949, 956, 965, 974, 993, 1016, 1019, 1065, 1096, 1122, 1155, 1205, 1278, 1295, 1315, 1334, 1381, 1411, 1447, 1464, 1519, 1554, 1590, 1614, 1644, 1672, 1849, 3199, 3208, 3210, 3217, 3269, 3625, 3770
Zero-point energy: 4.452 eV
Entropy at 298.15 K (vibrations below 60 cm^-1 counted as 60): 477.5 J/(mol K)
Rotational constants (GHz): 1.426, 0.270, 0.227

CCc1cccc2ccc(C(C)(C)C)cc12, C16H20:

36
C16H20
C -0.9259 -2.6433 -2.1257
C -1.5766 -1.2795 -2.3604
C -2.1744 -0.7044 -1.1047
C -3.5288 -0.8053 -0.8842
C -4.1281 -0.3207 0.2969
C -3.3582 0.2714 1.2624
C -1.9614 0.4003 1.0777
C -1.1393 1.0109 2.0569
C 0.2097 1.1322 1.8702
C 0.8363 0.6552 0.6877
C 2.3422 0.8222 0.5306
C 2.8510 0.2611 -0.7941
C 3.0561 0.0871 1.6707
C 2.6956 2.3127 0.5890
C 0.0468 0.0611 -0.2681
C -1.3576 -0.0874 -0.1089
H -0.5061 -3.0400 -3.0495
H -0.1277 -2.5781 -1.3874
H -1.6631 -3.3535 -1.7528
H -2.3685 -1.3833 -3.1028
H -0.8458 -0.5882 -2.7831
H -4.1502 -1.2695 -1.6399
H -5.1959 -0.4188 0.4338
H -3.8036 0.6486 2.1736
H -1.6003 1.3834 2.9629
H 0.8074 1.6026 2.6391
H 2.6522 -0.8076 -0.8802
H 2.3959 0.7683 -1.6454
H 3.9298 0.4059 -0.8565
H 4.1362 0.2093 1.5756
H 2.8270 -0.9785 1.6441
H 2.7587 0.4718 2.6454
H 3.7736 2.4455 0.4848
H 2.3919 2.7611 1.5341
H 2.2026 2.8566 -0.2170
H 0.4986 -0.3092 -1.1748

Harmonic vibrations (cm^-1): 42, 63, 86, 121, 157, 178, 201, 213, 238, 263, 269, 298, 327, 334, 353, 360, 408, 434, 441, 472, 509, 523, 534, 555, 594, 664, 698, 720, 764, 792, 806, 822, 848, 870, 906, 906, 918, 946, 956, 961, 976, 980, 989, 1034, 1047, 1053, 1086, 1096, 1110, 1134, 1171, 1187, 1231, 1245, 1251, 1259, 1282, 1297, 1311, 1358, 1371, 1397, 1400, 1411, 1414, 1417, 1429, 1477, 1487, 1490, 1491, 1496, 1503, 1505, 1509, 1512, 1517, 1526, 1546, 1629, 1643, 1675, 3027, 3028, 3032, 3038, 3045, 3083, 3103, 3103, 3107, 3109, 3115, 3116, 3117, 3120, 3167, 3170, 3177, 3190, 3199, 3222
Zero-point energy: 8.602 eV
Entropy at 298.15 K (vibrations below 60 cm^-1 counted as 60): 505.9 J/(mol K)
Rotational constants (GHz): 0.875, 0.374, 0.285

C#CC/C=C/C=C/c1ccccc1, C13H12:

25
C13H12
C 3.8417 -0.7813 -3.5666
C 3.2634 -1.6848 -3.0178
C 2.5547 -2.7710 -2.3466
C 1.5072 -2.3197 -1.3669
C 1.1950 -1.0467 -1.0946
C 0.1739 -0.6629 -0.1421
C -0.1353 0.6203 0.1159
C -1.1478 1.1090 1.0516
C -1.9978 0.2609 1.7734
C -2.9403 0.7793 2.6485
C -3.0589 2.1565 2.8241
C -2.2250 3.0101 2.1131
C -1.2811 2.4889 1.2362
H 4.3556 0.0081 -4.0562
H 2.0904 -3.4095 -3.1026
H 3.2821 -3.4028 -1.8308
H 0.9783 -3.1177 -0.8566
H 1.7242 -0.2507 -1.6071
H -0.3447 -1.4663 0.3693
H 0.4171 1.3892 -0.4153
H -1.9278 -0.8105 1.6480
H -3.5888 0.1084 3.1944
H -3.7951 2.5566 3.5063
H -2.3082 4.0804 2.2395
H -0.6330 3.1564 0.6830

Harmonic vibrations (cm^-1): 20, 48, 57, 103, 117, 175, 235, 261, 292, 316, 330, 390, 408, 490, 512, 606, 627, 646, 656, 683, 699, 749, 788, 842, 850, 877, 893, 927, 963, 963, 986, 1002, 1016, 1020, 1048, 1052, 1100, 1168, 1176, 1200, 1231, 1238, 1243, 1316, 1326, 1336, 1350, 1362, 1379, 1472, 1484, 1532, 1624, 1648, 1669, 1704, 2179, 3029, 3058, 3140, 3149, 3152, 3162, 3173, 3182, 3191, 3199, 3209, 3462
Zero-point energy: 5.548 eV
Entropy at 298.15 K (vibrations below 60 cm^-1 counted as 60): 464.4 J/(mol K)
Rotational constants (GHz): 2.802, 0.257, 0.235

C#CC/C=C/C=C\c1ccccc1, C13H12:

25
C13H12
C -1.4785 -0.9404 3.2294
C -1.2194 0.2358 3.2712
C -0.8924 1.6591 3.2949
C -0.3052 2.1774 2.0104
C -0.1284 1.4547 0.8974
C 0.4213 2.0175 -0.3230
C 0.7054 1.3479 -1.4562
C 0.6000 -0.1009 -1.6869
C 0.1452 -0.5586 -2.9286
C 0.0335 -1.9170 -3.1930
C 0.3929 -2.8479 -2.2234
C 0.8716 -2.4075 -0.9942
C 0.9772 -1.0472 -0.7284
H -1.7109 -1.9756 3.1962
H -0.1932 1.8489 4.1129
H -1.7941 2.2277 3.5363
H -0.0123 3.2219 2.0228
H -0.4300 0.4153 0.8958
H 0.5786 3.0904 -0.3236
H 1.0269 1.9305 -2.3120
H -0.1304 0.1631 -3.6867
H -0.3284 -2.2492 -4.1560
H 0.3140 -3.9059 -2.4293
H 1.1754 -3.1239 -0.2438
H 1.3812 -0.7162 0.2178

Harmonic vibrations (cm^-1): 34, 42, 55, 110, 156, 184, 210, 256, 299, 324, 382, 413, 432, 500, 535, 625, 646, 649, 658, 683, 712, 734, 780, 814, 836, 862, 894, 939, 965, 977, 992, 1005, 1016, 1025, 1049, 1050, 1098, 1109, 1172, 1200, 1213, 1237, 1244, 1289, 1326, 1336, 1358, 1362, 1445, 1472, 1480, 1531, 1620, 1645, 1657, 1704, 2178, 3030, 3059, 3143, 3149, 3163, 3173, 3181, 3186, 3192, 3200, 3208, 3463
Zero-point energy: 5.558 eV
Entropy at 298.15 K (vibrations below 60 cm^-1 counted as 60): 458.9 J/(mol K)
Rotational constants (GHz): 1.355, 0.439, 0.349